## Reaction enthalpies from bond strengths, calculated (isolated molecules, 298.15 K, bond dissociation enthalpies in kcal/mol, machine-learned potential, ±0.5 kcal/mol)

CN(C)CC(=O)C=CC(N)=O + C → CC=CC(N)=O + CN(C)CC=O
Broken: C-C in CN(C)CC(=O)C=CC(N)=O 93.8, C-H in C 104.7
Formed: C-C in CC=CC(N)=O 102.4, C-H in CN(C)CC=O 87.7
ΔH = 198.5 - 190.1 = 8.4 kcal/mol